**Geometry and vibrations, calculated (isolated molecules, Å, at the energy minimum)**

**ClC(Cl)C1CC1, C4H6Cl2**

12
ClC(Cl)C1CC1 C4H6Cl2
Cl 2.38 -1.23 0.58
C 1.24 -0.37 -0.48
Cl 1.40 -0.97 -2.15
C -0.16 -0.51 0.01
C -1.13 0.58 -0.34
C -0.63 0.44 1.07
H 1.56 0.67 -0.50
H -0.52 -1.53 0.04
H -2.15 0.28 -0.55
H -0.76 1.40 -0.93
H -1.30 0.06 1.82
H 0.08 1.18 1.42

Frequencies (harmonic, cm-1): 86, 168, 243, 280, 376, 410, 724, 773, 791, 855, 877, 959, 976, 1058, 1081, 1132, 1182, 1199, 1223, 1243, 1278, 1423, 1477, 1519, 3127, 3149, 3153, 3191, 3238, 3250
Zero-point energy: 241.9 kJ/mol
Entropy at 298.15 K (vibrations below 60 cm^-1 counted as 60): 342.6 J/(mol K)
Rotational constants (GHz): 2.818, 1.898, 1.195

**chloroform (ClC(Cl)Cl), CHCl3**

5
ClC(Cl)Cl CHCl3
Cl -1.30 1.10 0.29
C -0.03 -0.09 0.06
Cl 1.51 0.52 0.65
Cl 0.10 -0.55 -1.63
H -0.28 -0.97 0.63

Frequencies (harmonic, cm-1): 262, 263, 371, 685, 794, 794, 1245, 1245, 3176
Zero-point energy: 52.8 kJ/mol
Entropy at 298.15 K (vibrations below 60 cm^-1 counted as 60): 294.8 J/(mol K)
Rotational constants (GHz): 3.314, 3.314, 1.721

**ClC(Cl)c1ccncc1, C6H5Cl2N**

14
ClC(Cl)c1ccncc1 C6H5Cl2N
Cl 1.08 -2.61 -1.21
C 0.58 -1.85 0.31
Cl -0.72 -2.80 1.07
C 0.15 -0.43 0.09
C -0.92 -0.12 -0.74
C -1.26 1.22 -0.90
N -0.61 2.23 -0.31
C 0.41 1.91 0.48
C 0.83 0.60 0.71
H 1.43 -1.90 0.98
H -1.48 -0.89 -1.25
H -2.09 1.50 -1.54
H 0.93 2.74 0.95
H 1.67 0.41 1.36

Frequencies (harmonic, cm-1): 24, 101, 175, 240, 279, 368, 379, 541, 589, 670, 743, 748, 772, 851, 868, 880, 980, 1005, 1008, 1090, 1106, 1217, 1238, 1242, 1256, 1303, 1374, 1446, 1530, 1617, 1646, 3148, 3176, 3182, 3195, 3206
Zero-point energy: 258.3 kJ/mol
Entropy at 298.15 K (vibrations below 60 cm^-1 counted as 60): 377.6 J/(mol K)
Rotational constants (GHz): 2.124, 0.741, 0.682